Proton affinities of CC(=O)NCC=CF (calculated, isolated molecules, 298.15 K, machine-learned potential, ±0.5 kcal/mol)

ion formed: atom, proton affinity (kcal/mol)
- CC(=[OH+])NCC=CF: O, 213.5